**Electron affinities of radicals (calculated, gas phase, 298.15 K, ±0.6 kcal/mol)**

radical: anion; electron affinity (kcal/mol)
- N[C](S)C(=O)NCCc1ccccc1: N[C-](S)C(=O)NCCc1ccccc1; 31.8
- COC(=O)[CH]Cc1ccc(C)cc1: COC(=O)[CH-]Cc1ccc(C)cc1; 40.5
- [O]Nc1ccnc2ncnnc12: [O-]Nc1ccnc2ncnnc12; 60.2
- NC([S])C(=O)NCCc1ccccc1: NC([S-])C(=O)NCCc1ccccc1; 64.7
- O[N]c1ccnc2ncnnc12: O[N-]c1ccnc2ncnnc12; 70.0
- NC(S)C(=O)[N]CCc1ccccc1: NC(S)C(=O)[N-]CCc1ccccc1; 74.6